Computed geometry (gas phase, Å, at the energy minimum)

**NN[C@@H]1N[C@@H](N)[C@@H]2NCC[C@H]12, C6H15N5**

Rotational constants (GHz): 1.437, 1.091, 0.735

26
NN[C@@H]1N[C@@H](N)[C@@H]2NCC[C@H]12 C6H15N5
H 1.5398 -1.3922 0.0467
H -0.8615 2.8360 -0.8889
H -1.3021 -0.7379 -2.0511
H 2.4436 1.8902 1.8162
H 1.2565 0.1070 -1.6756
C -1.8075 1.0455 -0.8358
N 0.1413 -0.3841 1.3012
C 0.6919 0.9575 1.3054
H -2.6465 1.5224 -1.3389
H 2.6732 0.5319 0.9503
H -0.3095 -4.0551 0.2368
N -0.3056 -2.1456 -0.3030
N -0.9263 2.0592 -0.2449
H -1.2758 -1.8508 -0.2499
C 0.4062 1.4456 -0.1229
H -0.7424 0.8040 -2.6854
H -2.1999 0.4165 -0.0358
H 0.1683 1.5858 2.0239
H 0.5129 -0.9085 2.0838
N 2.1070 0.9451 1.6822
C 0.4107 0.1511 -0.9932
C 0.5168 -1.0039 0.0249
C -0.9084 0.2363 -1.7678
N -0.0706 -3.1744 0.6684
H -0.6773 -3.0505 1.4722
H 1.1651 2.1690 -0.4185

**NN[C@@H]1N[C@H](N)[C@@H]2NCC[C@@H]12, C6H15N5**

Rotational constants (GHz): 1.576, 0.988, 0.736

26
NN[C@@H]1N[C@H](N)[C@@H]2NCC[C@@H]12 C6H15N5
C -0.6216 0.1634 0.1239
H 0.5092 1.3950 3.0329
H -0.2532 -0.4561 -2.3731
N 1.4601 -0.2515 1.0435
H -2.5563 -0.6503 0.6292
H 1.8979 -0.8191 1.7528
H 2.2514 -0.5871 -2.1068
C 1.4357 -0.9300 -0.2627
H -2.7017 -1.6710 -1.4643
H -0.3917 -1.9564 0.0967
N -0.6737 -1.1874 -1.8085
H 0.1859 2.9542 0.7952
C -2.0791 -0.7794 -1.5156
H 1.9616 -1.8857 -0.1886
C 0.0920 0.2008 1.4537
C -0.0557 -1.0969 -0.4967
H -2.4538 -0.1629 -2.3302
H 2.8784 0.3338 -0.9150
H -2.6641 0.9072 -0.1888
N 0.8196 2.5057 1.4415
C -2.1022 -0.0225 -0.1387
N 0.0886 1.4874 2.1188
H -0.2430 0.9939 -0.4792
N 2.0172 -0.0536 -1.2780
H -0.3642 -0.5018 2.1586
H 1.5626 2.0703 0.8993